## Bond strengths, computed (gas phase, 298.15 K, from a machine-learned potential, ±0.5 kcal/mol)

### C#Cc1ccc(C(C)=O)cn1

| bond | radicals formed | bond dissociation enthalpy (kcal/mol) |
| --- | --- | --- |
| C-H | [C]#Cc1ccc(C(C)=O)cn1 + [H] | 133.7 |
| C-C | [C]#C + CC(=O)c1cc[c]nc1 | 133.3 |
| C-H | C#Cc1[c]cc(C(C)=O)cn1 + [H] | 114.0 |
| C-H | C#Cc1c[c]c(C(C)=O)cn1 + [H] | 112.2 |
| C-H | C#Cc1ccc(C(C)=O)[c]n1 + [H] | 106.2 |
| C-C | C#Cc1cc[c]cn1 + C[C]=O | 98.3 |
| C-H | C#Cc1ccc(C([CH2])=O)cn1 + [H] | 96.6 |
| C-C | C#Cc1ccc([C]=O)cn1 + [CH3] | 85.9 |

### C#Cc1ccc(C(C)C)cn1

| bond | radicals formed | bond dissociation enthalpy (kcal/mol) |
| --- | --- | --- |
| C-C | [C]#C + CC(C)c1cc[c]nc1 | 133.4 |
| C-H | [C]#Cc1ccc(C(C)C)cn1 + [H] | 131.9 |
| C-H | C#Cc1[c]cc(C(C)C)cn1 + [H] | 113.5 |
| C-H | C#Cc1c[c]c(C(C)C)cn1 + [H] | 111.6 |
| C-H | C#Cc1ccc(C(C)C)[c]n1 + [H] | 106.4 |
| C-C | C#Cc1cc[c]cn1 + C[CH]C | 102.2 |
| C-H | C#Cc1ccc(C([CH2])C)cn1 + [H] | 101.7 |
| C-H | C#Cc1ccc([C](C)C)cn1 + [H] | 86.0 |
| C-C | C#Cc1ccc([CH]C)cn1 + [CH3] | 75.7 |

### C#Cc1ccc(C(F)(F)F)nc1

| bond | radicals formed | bond dissociation enthalpy (kcal/mol) |
| --- | --- | --- |
| C-C | [C]#C + FC(F)(F)c1cc[c]cn1 | 140.0 |
| C-H | [C]#Cc1ccc(C(F)(F)F)nc1 + [H] | 132.6 |
| C-F | C#Cc1ccc([C](F)F)nc1 + [F] | 117.3 |
| C-H | C#Cc1c[c]c(C(F)(F)F)nc1 + [H] | 114.6 |
| C-H | C#Cc1[c]cc(C(F)(F)F)nc1 + [H] | 114.1 |
| C-H | C#Cc1[c]nc(C(F)(F)F)cc1 + [H] | 109.2 |
| C-C | C#Cc1cc[c]nc1 + F[C](F)F | 104.3 |

### C#Cc1ccc(C)cn1

| bond | radicals formed | bond dissociation enthalpy (kcal/mol) |
| --- | --- | --- |
| C-C | [C]#C + Cc1cc[c]nc1 | 133.3 |
| C-H | [C]#Cc1ccc(C)cn1 + [H] | 131.9 |
| C-H | C#Cc1[c]cc(C)cn1 + [H] | 113.6 |
| C-H | C#Cc1c[c]c(C)cn1 + [H] | 112.0 |
| C-H | C#Cc1ccc(C)[c]n1 + [H] | 106.8 |
| C-C | C#Cc1cc[c]cn1 + [CH3] | 104.5 |
| C-H | C#Cc1ccc([CH2])cn1 + [H] | 88.8 |

### C#Cc1ccc(C=O)nc1

| bond | radicals formed | bond dissociation enthalpy (kcal/mol) |
| --- | --- | --- |
| C-C | [C]#C + O=Cc1cc[c]cn1 | 140.0 |
| C-H | [C]#Cc1ccc(C=O)nc1 + [H] | 132.4 |
| C-H | C#Cc1c[c]c(C=O)nc1 + [H] | 115.2 |
| C-H | C#Cc1[c]cc(C=O)nc1 + [H] | 113.6 |
| C-H | C#Cc1[c]nc(C=O)cc1 + [H] | 109.0 |
| C-C | C#Cc1cc[c]nc1 + [CH]=O | 94.3 |
| C-H | C#Cc1ccc([C]=O)nc1 + [H] | 93.6 |

### C#Cc1ccc(CC)nc1

| bond | radicals formed | bond dissociation enthalpy (kcal/mol) |
| --- | --- | --- |
| C-C | [C]#C + CCc1cc[c]cn1 | 140.4 |
| C-H | [C]#Cc1ccc(CC)nc1 + [H] | 130.8 |
| C-H | C#Cc1[c]cc(CC)nc1 + [H] | 113.1 |
| C-H | C#Cc1c[c]c(CC)nc1 + [H] | 112.8 |
| C-H | C#Cc1[c]nc(CC)cc1 + [H] | 107.8 |
| C-H | C#Cc1ccc(C[CH2])nc1 + [H] | 102.0 |
| C-C | C#Cc1cc[c]nc1 + [CH2]C | 99.6 |
| C-H | C#Cc1ccc([CH]C)nc1 + [H] | 86.4 |
| C-C | C#Cc1ccc([CH2])nc1 + [CH3] | 78.0 |